Bond dissociation enthalpy by substituent (calculated, gas phase, 298.15 K, ±0.4 kcal/mol):

| substituent | molecule | product | bond dissociation enthalpy (kcal/mol) |
| --- | --- | --- | --- |
| H | NC(=O)NCO | [NH]C(=O)NCO + [H] | 109.0 |
| silyl | O=C(N[SiH3])NCO | O=C([N][SiH3])NCO + [H] | 111.0 |
| dimethylphosphino | CP(C)NC(=O)NCO | CP(C)[N]C(=O)NCO + [H] | 91.2 |
| 2-oxopropyl | CC(=O)CNC(=O)NCO | CC(=O)C[N]C(=O)NCO + [H] | 105.9 |
| carboxymethyl | O=C(O)CNC(=O)NCO | O=C(O)C[N]C(=O)NCO + [H] | 105.4 |
| aminomethyl | NCNC(=O)NCO | NC[N]C(=O)NCO + [H] | 103.9 |
| methoxymethyl | COCNC(=O)NCO | COC[N]C(=O)NCO + [H] | 105.6 |
| hydroxymethyl | O=C(NCO)NCO | O=C([N]CO)NCO + [H] | 105.5 |
| acetyl | CC(=O)NC(=O)NCO | CC(=O)[N]C(=O)NCO + [H] | 115.5 |
| tert-butyl | CC(C)(C)NC(=O)NCO | CC(C)(C)[N]C(=O)NCO + [H] | 104.1 |